## Calculated bond dissociation enthalpies (isolated molecules, 298.15 K, machine-learned potential, ±0.02 eV)

### C=CCc1ccnc(C(=O)OC)n1

bond: radicals formed; bond dissociation enthalpy (eV)
C-H: C=CCc1[c]cnc(C(=O)OC)n1 + [H]; 4.952
C-H: [CH]=CCc1ccnc(C(=O)OC)n1 + [H]; 4.810
C-H: C=[C]Cc1ccnc(C(=O)OC)n1 + [H]; 4.708
C-H: C=CCc1c[c]nc(C(=O)OC)n1 + [H]; 4.626
C-H: [CH2]OC(=O)c1nccc(CC=C)n1 + [H]; 4.295
C-O: C=CCc1ccnc([C]=O)n1 + C[O]; 4.274
C-C: C=CCc1ccn[c]n1 + CO[C]=O; 4.221
C-C: [CH]=C + [CH2]c1ccnc(C(=O)OC)n1; 3.928
C-O: C=CCc1ccnc(C([O])=O)n1 + [CH3]; 3.727
C-C: [CH2]C=C + COC(=O)c1n[c]ccn1; 3.688
C-H: C=C[CH]c1ccnc(C(=O)OC)n1 + [H]; 3.379

### C=CCc1ccnc(CCl)n1

C-H: C=CCc1[c]cnc(CCl)n1 + [H]; 4.966
C-H: [CH]=CCc1ccnc(CCl)n1 + [H]; 4.831
C-H: C=[C]Cc1ccnc(CCl)n1 + [H]; 4.706
C-H: C=CCc1c[c]nc(CCl)n1 + [H]; 4.641
C-C: C=CCc1ccn[c]n1 + [CH2]Cl; 4.255
C-C: [CH]=C + [CH2]c1ccnc(CCl)n1; 3.925
C-H: C=CCc1ccnc([CH]Cl)n1 + [H]; 3.826
C-C: [CH2]C=C + ClCc1n[c]ccn1; 3.696
C-H: C=C[CH]c1ccnc(CCl)n1 + [H]; 3.392
C-Cl: [CH2]c1nccc(CC=C)n1 + [Cl]; 3.154